Bond dissociation enthalpy by substituent, calculated (gas phase, 298.15 K, machine-learned potential, ±3 kJ/mol)

substituent: molecule | product | bond dissociation enthalpy (kJ/mol)
- amino: CC(=O)Oc1cccc(NC(=O)CN)c1 | CC(=O)Oc1cccc(NC(=O)[CH]N)c1 + [H] | 347.0
- acetamido: CC(=O)NCC(=O)Nc1cccc(OC(C)=O)c1 | CC(=O)N[CH]C(=O)Nc1cccc(OC(C)=O)c1 + [H] | 357.7
- dimethylamino: CC(=O)Oc1cccc(NC(=O)CN(C)C)c1 | CC(=O)Oc1cccc(NC(=O)[CH]N(C)C)c1 + [H] | 376.5
- carboxy: CC(=O)Oc1cccc(NC(=O)CC(=O)O)c1 | CC(=O)Oc1cccc(NC(=O)[CH]C(=O)O)c1 + [H] | 386.3
- carbamoyl: CC(=O)Oc1cccc(NC(=O)CC(N)=O)c1 | CC(=O)Oc1cccc(NC(=O)[CH]C(N)=O)c1 + [H] | 386.6
- tert-butyl: CC(=O)Oc1cccc(NC(=O)CC(C)(C)C)c1 | CC(=O)Oc1cccc(NC(=O)[CH]C(C)(C)C)c1 + [H] | 395.7
- hydroxymethyl: CC(=O)Oc1cccc(NC(=O)CCO)c1 | CC(=O)Oc1cccc(NC(=O)[CH]CO)c1 + [H] | 400.2
- H: CC(=O)Nc1cccc(OC(C)=O)c1 | [CH2]C(=O)Nc1cccc(OC(C)=O)c1 + [H] | 409.8